Computed bond dissociation enthalpies (isolated molecules, 298.15 K, ±2 kJ/mol)

COc1csc(OC(C)=O)n1

bond: radicals formed, bond dissociation enthalpy (kJ/mol)
C-O: COc1csc([O])n1 + C[C]=O, 232.5
C-O: [CH3] + CC(=O)Oc1nc([O])cs1, 251.9
C-C: COc1csc(O[C]=O)n1 + [CH3], 394.7
C-O: COc1cs[c]n1 + CC([O])=O, 409.1
C-H: [CH2]Oc1csc(OC(C)=O)n1 + [H], 411.4
C-H: [CH2]C(=O)Oc1nc(OC)cs1 + [H], 412.9
C-O: C[O] + CC(=O)Oc1n[c]cs1, 439.1
C-H: COc1[c]sc(OC(C)=O)n1 + [H], 499.5

CS(=O)(=O)N1C=CC=CC1

N-S: C[S](=O)=O + C1=CC[N]C=C1, 211.7
C-H: CS(=O)(=O)N1[CH]C=CC=C1 + [H], 294.6
C-S: [CH3] + O=[S](=O)N1C=CC=CC1, 303.5
C-H: [CH2]S(=O)(=O)N1C=CC=CC1 + [H], 430.7
C-H: CS(=O)(=O)N1[C]=CC=CC1 + [H], 465.7
C-H: CS(=O)(=O)N1C=CC=[C]C1 + [H], 467.2
C-H: CS(=O)(=O)N1C=C[C]=CC1 + [H], 468.3
C-H: CS(=O)(=O)N1C=[C]C=CC1 + [H], 479.2

O=C(C=CC(O)C(F)F)CF

C-H: O=C(C=C[C](O)C(F)F)CF + [H], 292.5
C-C: O=C(C=C[CH]O)CF + F[CH]F, 295.6
C-O: O=C(C=C[CH]C(F)F)CF + [OH], 334.8
C-C: O=[C]C=CC(O)C(F)F + [CH2]F, 346.3
C-H: O=C([CH]F)C=CC(O)C(F)F + [H], 377.0
C-C: O=[C]CF + [CH]=CC(O)C(F)F, 409.3
C-C: [CH]=CC(=O)CF + O[CH]C(F)F, 417.0
C-F: [CH2]C(=O)C=CC(O)C(F)F + [F], 433.2
C-H: O=C(C=CC(O)[C](F)F)CF + [H], 433.9
C-H: O=C(C=[C]C(O)C(F)F)CF + [H], 456.2
C-H: O=C([C]=CC(O)C(F)F)CF + [H], 458.2
O-H: [O]C(C=CC(=O)CF)C(F)F + [H], 459.6
C-F: O=C(C=CC(O)[CH]F)CF + [F], 507.4

COC1CCNC1

C-O: [CH3] + [O]C1CCNC1, 341.4
C-O: C[O] + [CH]1CCNC1, 356.7
C-H: COC1[CH]NCC1 + [H], 375.2
C-H: COC1C[CH]NC1 + [H], 388.1
N-H: COC1CC[N]C1 + [H], 389.9
C-H: [CH2]OC1CCNC1 + [H], 400.2
C-H: CO[C]1CCNC1 + [H], 402.0
C-H: COC1[CH]CNC1 + [H], 410.8